Isomers, calculated (gas phase, 298.15 K):

**C10H14FN9O4 (±0.3 kcal/mol)**

isomer,relative enthalpy (kcal/mol)
C=CNC[C@](F)(CC(=O)OC)O[C@H](Nc1nn[nH]n1)c1nnon1,1.3
C=CNC[C@](F)(CC(=O)OC)O[C@@H](Nc1nn[nH]n1)c1nnon1,0.0

**C9H16O2 (±0.5 kcal/mol)**

isomer,relative enthalpy (kcal/mol)
C=C(COC)CO/C=C/CC,53.0
C1COC[C@H](OCC2CC2)C1,41.6
OC(O)(CC1CC1)C1CCC1,34.2
CCCC(=O)[C@H](O)C1CCC1,20.6
C1CC[C@H]2CCCO[C@@H]2OC1,14.6
CC(C)COC(=O)CC1CC1,14.1
CC(=O)OCC[C@H](C)C1CC1,13.2
C=CCCCCCC(=O)OC,12.0
CC(C)OC(=O)CC1CCC1,9.0
CC(=O)[C@H]1CO[C@H](C(C)C)C1,7.3
C=C[C@H](OC(=O)CC)C(C)C,5.7
CC(=O)[C@H]1CCC[C@@H](CO)C1,0.0

**C4H3N3O (±0.4 kcal/mol)**

isomer,relative enthalpy (kcal/mol)
N#Cc1cc(N)no1,37.7
N#Cc1cc(O)[nH]n1,18.5
N#Cc1nc(O)c[nH]1,5.6
N#Cc1c[nH]c(O)n1,0.0

**C10H13F2N7O2 (±0.3 kcal/mol)**

isomer,relative enthalpy (kcal/mol)
O=C(CCc1nnn(C(F)F)n1)[C@]1(/C=N\O)C[C@H]2N[C@H]2N1,2.7
O=C(CCc1nnn(C(F)F)n1)[C@]1(/C=N/O)C[C@@H]2N[C@@H]2N1,0.0

**C7H10N4O4 (±0.2 kcal/mol)**

isomer,relative enthalpy (kcal/mol)
COC(=O)C[C@](C)(/C=N\O)c1nnno1,0.6
COC(=O)C[C@](C)(/C=N/O)c1nnno1,0.0

**C10H11BrO (±0.2 kcal/mol)**

isomer,relative enthalpy (kcal/mol)
Br/C=C/OCCc1ccccc1,0.1
Br/C=C\OCCc1ccccc1,0.0